Calculated geometry and vibrations of Oc1ncccc1Br, C5H4BrNO (gas phase, Å, at the energy minimum)

Harmonic vibrations (cm^-1): 134, 193, 261, 312, 437, 480, 527, 570, 579, 674, 770, 799, 878, 960, 987, 1047, 1090, 1135, 1198, 1270, 1324, 1357, 1487, 1503, 1618, 1643, 3192, 3207, 3225, 3785
Zero-point energy: 219.2 kJ/mol
Entropy at 298.15 K (vibrations below 60 cm^-1 counted as 60): 349.1 J/(mol K)
Rotational constants (GHz): 3.003, 1.000, 0.750

12
Oc1ncccc1Br
C -0.8621 -1.0503 -0.3253
N 0.9496 0.7762 0.7207
H -0.4328 -2.2017 1.4479
H 1.2812 2.6059 -0.5172
C -0.5726 0.1178 -1.0015
C 0.6628 -0.3592 1.3700
H 1.1760 -0.5061 2.3099
C 0.3488 1.0061 -0.4332
Br -1.3943 0.5149 -2.6424
H -1.5695 -1.7507 -0.7443
O 0.6438 2.1467 -1.0764
C -0.2308 -1.2996 0.8917